Computed bonds broken and formed (gas phase, 298.15 K, bond dissociation enthalpies in kcal/mol, machine-learned potential, ±0.5 kcal/mol)

CCC(N)(C#N)CCN + CCl (chloromethane) -> CCC(C)(N)C#N + NCCCl
Broken: C-C in CCC(N)(C#N)CCN 75.3, C-Cl in CCl (chloromethane) 83.6
Formed: C-C in CCC(C)(N)C#N 74.9, C-Cl in NCCCl 86.0
ΔH = 158.9 - 160.9 = -2.0 kcal/mol